Electron affinities of radicals, computed (isolated molecules, 298.15 K, machine-learned potential, ±0.7 kcal/mol)

| radical | anion | electron affinity (kcal/mol) |
| --- | --- | --- |
| Nc1ccc(NCNC(=O)[C]2CC3CCCCC3S2)cc1Cl | Nc1ccc(NCNC(=O)[C-]2CC3CCCCC3S2)cc1Cl | 37.5 |
| [NH]c1ccc(NCNC(=O)C2CC3CCCCC3S2)cc1Cl | [NH-]c1ccc(NCNC(=O)C2CC3CCCCC3S2)cc1Cl | 46.8 |
| Nc1ccc([N]CNC(=O)C2CC3CCCCC3S2)cc1Cl | Nc1ccc([N-]CNC(=O)C2CC3CCCCC3S2)cc1Cl | 48.3 |
| Nc1ccc(NC[N]C(=O)C2CC3CCCCC3S2)cc1Cl | Nc1ccc(NC[N-]C(=O)C2CC3CCCCC3S2)cc1Cl | 71.5 |